Relaxed molecules, computed positions (Å). Atoms in no particular order

atom x y z
H1 -1.033 -3.313 -3.281
O2 2.278 2.449 2.221
C3 -1.187 -1.038 -1.863
C4 0.175 1.522 4.879
C5 -1.436 0.328 -1.709
H6 -1.815 -3.635 -1.713
C7 -0.512 1.131 -1.067
H8 1.830 -1.189 -0.345
H9 0.216 -2.633 -1.484
C10 0.681 0.603 -0.564
C11 0.231 1.271 3.698
H12 2.055 2.508 3.159
H13 -0.716 2.187 -0.951
C14 1.382 1.627 1.628
C15 0.378 1.037 2.304
H16 -0.312 0.391 1.787
C17 -1.923 -3.131 -2.676
C18 0.914 -0.756 -0.728
H19 1.678 2.478 -0.269
H20 0.094 1.723 5.920
O21 -2.153 -1.747 -2.507
H22 -2.796 -3.520 -3.190
H23 -2.358 0.733 -2.101
H24 2.674 1.082 0.062
C25 -0.005 -1.583 -1.373
C26 1.660 1.476 0.165

Bonds of each atom but hydrogen, with their lengths:
O2: H12 0.966, C14 1.353
C3: C5 1.397, O21 1.360, C25 1.391
C4: C11 1.209, H20 1.063
C5: C3 1.397, C7 1.382, H23 1.081
C7: C5 1.382, C10 1.398, H13 1.082
C10: C7 1.398, C18 1.389, C26 1.501
C11: C4 1.209, C15 1.421
C14: O2 1.353, C15 1.347, C26 1.497
C15: C11 1.421, C14 1.347, H16 1.077
C17: H1 1.091, H6 1.092, O21 1.413, H22 1.085
C18: H8 1.083, C10 1.389, C25 1.394
O21: C3 1.360, C17 1.413
C25: C3 1.391, H9 1.079, C18 1.394
C26: C10 1.501, C14 1.497, H19 1.092, H24 1.093

Double bond: C14=C15
Triple bond: C4#C11
Aromatic bonds: C3:C5, C3:C25, C5:C7, C7:C10, C10:C18, C18:C25

C15=C14 Z: C11 and O2 on the same side

SMILES: C#C/C=C(\O)Cc1ccc(OC)cc1

Atoms in the order of the SMILES: C4, C11, C15, C14, O2, C26, C10, C7, C5, C3, O21, C17, C25, C18

---

atom x y z
H1 0.692 0.788 2.907
C2 -0.342 0.758 -0.380
C3 0.460 1.010 0.821
H4 -0.931 -3.086 -1.680
C5 1.718 1.749 0.675
H6 2.213 2.014 1.602
C7 -1.034 -0.358 -0.661
H8 -0.369 1.545 -1.123
H9 -1.593 -0.411 -1.587
H10 1.842 1.829 -1.437
C11 0.072 0.599 2.042
H12 -2.627 -2.622 -1.383
H13 3.219 2.634 -0.507
S14 -1.163 -1.782 0.340
H15 -1.873 -3.900 -0.420
C16 2.286 2.090 -0.487
C17 -1.699 -2.953 -0.923
H18 -0.868 0.093 2.203

Bonds of each atom but hydrogen, with their lengths:
C2: C3 1.466, C7 1.343, H8 1.083
C3: C2 1.466, C5 1.466, C11 1.345
C5: C3 1.466, H6 1.084, C16 1.338
C7: C2 1.343, H9 1.083, S14 1.745
C11: H1 1.081, C3 1.345, H18 1.080
S14: C7 1.745, C17 1.804
C16: C5 1.338, H10 1.081, H13 1.080
C17: H4 1.087, H12 1.087, S14 1.804, H15 1.086

Double bonds: C2=C7, C3=C11, C5=C16

C2=C7 Z: C3 and S14 on the same side

SMILES: C=CC(=C)/C=C\SC

Atoms in the order of the SMILES: C16, C5, C3, C11, C2, C7, S14, C17

---

atom x y z
H1 -2.186 0.545 2.316
Br2 -1.615 -0.203 -2.681
C3 1.065 0.595 0.231
C4 0.383 -1.525 -0.941
C5 -1.023 -0.447 0.807
C6 0.825 1.601 1.157
C7 -0.370 -1.578 -2.243
C8 -1.276 0.550 1.736
H9 1.769 -2.009 -2.632
H10 0.544 -2.498 -0.496
H11 1.357 -0.239 -2.458
C12 -0.605 2.621 2.863
C13 1.090 -1.264 -2.245
H14 1.975 0.613 -0.352
H15 -0.710 -2.534 -2.605
C16 -0.348 1.580 1.911
H17 1.539 2.398 1.301
C18 0.145 -0.433 0.043
N19 -0.812 3.462 3.632
H20 -1.747 -1.236 0.657

Bonds of each atom but hydrogen, with their lengths:
Br2: C7 1.906
C3: C6 1.388, H14 1.081, C18 1.392
C4: C7 1.505, H10 1.082, C13 1.506, C18 1.489
C5: C8 1.386, C18 1.396, H20 1.081
C6: C3 1.388, C16 1.395, H17 1.080
C7: Br2 1.906, C4 1.505, C13 1.493, H15 1.077
C8: H1 1.079, C5 1.386, C16 1.397
C12: C16 1.434, N19 1.158
C13: C4 1.506, C7 1.493, H9 1.080, H11 1.080
C16: C6 1.395, C8 1.397, C12 1.434
C18: C3 1.392, C4 1.489, C5 1.396
N19: C12 1.158

Triple bond: C12#N19
Aromatic bonds: C3:C6, C3:C18, C5:C8, C5:C18, C6:C16, C8:C16

SMILES: N#Cc1ccc([C@@H]2C[C@@H]2Br)cc1

Atoms in the order of the SMILES: N19, C12, C16, C8, C5, C18, C4, C13, C7, Br2, C3, C6

---

atom x y z
C1 1.160 -1.030 1.585
C2 -0.257 1.325 -1.120
H3 0.370 -2.450 0.144
C4 1.056 0.177 0.663
H5 1.300 -3.185 1.448
O6 -3.321 1.989 -2.969
H7 2.318 0.027 3.090
C8 2.374 -0.884 2.494
O9 -1.219 -0.387 0.252
H10 -2.611 -0.049 -0.649
H11 2.135 -2.325 0.156
H12 -4.168 0.174 -1.475
C13 -1.237 1.764 -1.946
H14 0.259 -1.059 2.199
H15 3.293 -0.843 1.905
N16 -3.202 0.411 -1.343
H17 -1.785 2.886 -3.293
H18 1.868 0.170 -0.071
C19 -2.697 1.370 -2.110
H20 0.691 1.829 -1.260
H21 1.179 1.106 1.231
H22 2.455 -1.730 3.175
C23 1.241 -2.324 0.783
O24 -0.942 2.731 -2.814
C25 -0.261 0.307 -0.072

Bonds of each atom but hydrogen, with their lengths:
C1: C4 1.522, C8 1.524, H14 1.091, C23 1.525
C2: C13 1.355, H20 1.083, C25 1.461
C4: C1 1.522, H18 1.095, H21 1.096, C25 1.514
O6: C19 1.229
C8: C1 1.524, H7 1.090, H15 1.092, H22 1.089
O9: C25 1.227
C13: C2 1.355, C19 1.521, O24 1.332
N16: H10 1.021, H12 1.003, C19 1.328
C19: O6 1.229, C13 1.521, N16 1.328
C23: C1 1.525, H3 1.088, H5 1.090, H11 1.092
O24: C13 1.332, H17 0.982
C25: C2 1.461, C4 1.514, O9 1.227

Double bonds: C2=C13, O6=C19, O9=C25

C2=C13 E: C25 and O24 on opposite sides

SMILES: CC(C)CC(=O)/C=C(/O)C(N)=O

Atoms in the order of the SMILES: C8, C1, C23, C4, C25, O9, C2, C13, O24, C19, N16, O6

---

atom x y z
H1 2.683 0.657 -1.750
H2 2.182 -2.000 -3.329
H3 1.240 -0.602 0.017
O4 -0.172 -2.403 0.416
C5 1.779 -1.933 -2.320
C6 0.993 -0.637 -2.146
C7 -1.870 0.867 3.557
H8 -3.713 0.087 2.798
C9 -0.433 0.698 -0.482
H10 2.329 0.425 -3.460
C11 -0.128 1.235 1.958
H12 1.161 -2.812 -2.145
C13 -2.711 0.407 2.555
H14 -2.894 -0.001 0.463
H15 -1.265 0.682 -1.189
C16 -0.576 1.284 3.271
C17 1.876 0.560 -2.479
H18 0.880 1.561 1.731
Cl19 -2.441 0.927 5.190
H20 0.063 1.639 4.065
H21 2.617 -1.967 -1.619
C22 0.435 -0.541 -0.723
N23 -0.466 -1.708 -0.525
H24 0.165 1.582 -0.700
C25 -2.244 0.365 1.246
C26 -0.952 0.779 0.929
H27 0.139 -0.650 -2.829
H28 1.320 1.497 -2.499

Bonds of each atom but hydrogen, with their lengths:
O4: N23 1.206
C5: H2 1.089, C6 1.526, H12 1.089, H21 1.093
C6: C5 1.526, C17 1.524, C22 1.532, H27 1.094
C7: C13 1.387, C16 1.389, Cl19 1.731
C9: H15 1.092, C22 1.532, H24 1.089, C26 1.506
C11: C16 1.388, H18 1.083, C26 1.395
C13: C7 1.387, H8 1.080, C25 1.390
C16: C7 1.389, C11 1.388, H20 1.079
C17: H1 1.092, C6 1.524, H10 1.089, H28 1.090
Cl19: C7 1.731
C22: H3 1.095, C6 1.532, C9 1.532, N23 1.488
N23: O4 1.206, C22 1.488
C25: C13 1.390, H14 1.081, C26 1.393
C26: C9 1.506, C11 1.395, C25 1.393

Double bond: O4=N23
Aromatic bonds: C7:C13, C7:C16, C11:C16, C11:C26, C13:C25, C25:C26

C22 [C@@H]: H3, C9, N23 clockwise seen from C6

SMILES: CC(C)[C@@H](Cc1ccc(Cl)cc1)N=O

Atoms in the order of the SMILES: C5, C6, C17, C22, C9, C26, C11, C16, C7, Cl19, C13, C25, N23, O4

---

atom x y z
C1 -2.020 -0.759 -1.258
H2 1.067 0.061 2.060
S3 -1.898 -0.392 1.729
H4 -0.091 -0.592 -2.547
H5 2.252 -1.093 -0.585
H6 -0.832 1.558 2.534
H7 2.909 -0.375 0.897
C8 1.116 0.553 0.087
N9 0.626 0.635 1.362
H10 -1.879 0.313 -1.161
H11 -3.074 -1.005 -1.345
H12 3.096 0.452 -0.666
O13 0.535 1.041 -0.869
H14 -1.030 1.669 0.769
C15 2.434 -0.158 -0.057
C16 -0.727 1.027 1.589
S17 -1.304 -1.582 0.198
S18 -1.178 -1.352 -2.734

Bonds of each atom but hydrogen, with their lengths:
C1: H10 1.086, H11 1.086, S17 1.819, S18 1.800
S3: C16 1.845, S17 2.028
C8: N9 1.368, O13 1.221, C15 1.504
N9: H2 1.006, C8 1.368, C16 1.427
O13: C8 1.221
C15: H5 1.089, H7 1.088, C8 1.504, H12 1.087
C16: S3 1.845, H6 1.089, N9 1.427, H14 1.085
S17: C1 1.819, S3 2.028
S18: C1 1.800, H4 1.339

Double bond: C8=O13

SMILES: CC(=O)NCSSCS

Atoms in the order of the SMILES: C15, C8, O13, N9, C16, S3, S17, C1, S18